Conformers, computed (isolated molecules, atoms numbered as in the SMILES, hydrogens last, from a machine-learned potential, ±0.004 eV):

CS[C@@]1(C(C)(C)OC(F)(F)F)CSC[C@@](N)(B(O)O)C1:

| conformer | shape | ΔE (eV) |
| --- | --- | --- |
| 1 | C1-S2-C3-C4 60°; S2-C3-C4-C5 169°; C3-C4-O7-C8 159°; C4-O7-C8-F9 51°; C14-C15-N16-H34 178°; S2 on C3 axial; C4 on C3 equatorial; N16 on C15 equatorial; B17 on C15 axial | 0.000 |
| 2 | C1-S2-C3-C4 55°; S2-C3-C4-C5 168°; C3-C4-O7-C8 160°; C4-O7-C8-F9 51°; C14-C15-N16-H34 60°; S2 on C3 axial; C4 on C3 equatorial; N16 on C15 equatorial; B17 on C15 axial | 0.076 |

CS[C@@]1(C(C)(C)OC(F)(F)F)CSC[C@](N)(B(O)O)C1:

| conformer | shape | ΔE (eV) |
| --- | --- | --- |
| 1 | C1-S2-C3-C4 -93°; S2-C3-C4-C5 -64°; C3-C4-O7-C8 -156°; C4-O7-C8-F9 73°; C14-C15-N16-H34 51°; S2 on C3 axial; C4 on C3 equatorial; N16 on C15 axial; B17 on C15 equatorial; hydrogen bond O18-H···N16 2.09 Å | 0.000 |
| 2 | C1-S2-C3-C4 -85°; S2-C3-C4-C5 -60°; C3-C4-O7-C8 -156°; C4-O7-C8-F9 -168°; C14-C15-N16-H34 57° | 0.348 |
| 3 | C1-S2-C3-C4 -90°; S2-C3-C4-C5 -64°; C3-C4-O7-C8 -157°; C4-O7-C8-F9 -49°; C14-C15-N16-H34 169° | 0.447 |
| 4 | C1-S2-C3-C4 -88°; S2-C3-C4-C5 -62°; C3-C4-O7-C8 -155°; C4-O7-C8-F9 72°; C14-C15-N16-H34 176° | 0.506 |
| 5 | C1-S2-C3-C4 94°; S2-C3-C4-C5 59°; C3-C4-O7-C8 153°; C4-O7-C8-F9 170°; C14-C15-N16-H34 -178° | 0.627 |